**Enthalpies of homolysis of CC(C)(C)c1cccc2ccc(C3CC3)cc12, computed (gas phase, 298.15 K, ±3 kJ/mol)**

bond	radicals formed	enthalpy of homolysis (kJ/mol)
C-C	methyl radical, [CH3] + C[C](C)c1cccc2ccc(C3CC3)cc12	310
C-C	tert-butyl radical, C[C](C)C + [c]1cccc2ccc(C3CC3)cc12	391
C-H	CC(C)(C)c1cccc2ccc([C]3CC3)cc12 + hydrogen atom, [H]	404
C-H	[CH2]C(C)(C)c1cccc2ccc(C3CC3)cc12 + hydrogen atom, [H]	416
C-H	CC(C)(C)c1cccc2ccc(C3CC3)[c]c12 + hydrogen atom, [H]	450
C-H	CC(C)(C)c1cccc2ccc(C3[CH]C3)cc12 + hydrogen atom, [H]	453
C-H	CC(C)(C)c1[c]ccc2ccc(C3CC3)cc12 + hydrogen atom, [H]	459
C-H	CC(C)(C)c1cccc2c[c]c(C3CC3)cc12 + hydrogen atom, [H]	469
C-H	CC(C)(C)c1c[c]cc2ccc(C3CC3)cc12 + hydrogen atom, [H]	471
C-H	CC(C)(C)c1cccc2[c]cc(C3CC3)cc12 + hydrogen atom, [H]	471
C-C	CC(C)(C)c1cccc2cc[c]cc12 + [CH]1CC1	472
C-H	CC(C)(C)c1cc[c]c2ccc(C3CC3)cc12 + hydrogen atom, [H]	473